# Computed conformers (isolated molecules, atoms numbered as in the SMILES, hydrogens last, from a machine-learned potential, ±0.1 kcal/mol)

## CC(C)(C)[C@H]1CCCC[C@@H]1C(N)=O

conformer,shape,energy above the lowest (kcal/mol)
1,C1-C2-C5-C6 -72°; C9-C10-C11-N12 110°; C10-C11-N12-H33 -172°; C2 on C5 equatorial; C11 on C10 equatorial,0.00
2,C1-C2-C5-C6 44°; C9-C10-C11-N12 -57°; C10-C11-N12-H33 -173°; C2 on C5 equatorial; C11 on C10 equatorial,0.70
3,C1-C2-C5-C6 -175°; C9-C10-C11-N12 89°; C10-C11-N12-H33 -172°,2.49
4,C1-C2-C5-C6 51°; C9-C10-C11-N12 72°; C10-C11-N12-H33 -177°,3.21
5,C1-C2-C5-C6 167°; C9-C10-C11-N12 174°; C10-C11-N12-H33 -2°,3.50

## CC(C)(C)[C@H]1CCCC[C@H]1C1CC1

conformer,shape,energy above the lowest (kcal/mol)
1,C1-C2-C5-C6 -171°; C9-C10-C11-C12 58°; C2 on C5 equatorial; C11 on C10 axial,0.00
2,C1-C2-C5-C6 62°; C9-C10-C11-C12 -62°,2.32
3,C1-C2-C5-C6 65°; C9-C10-C11-C12 -134°,2.68
4,C1-C2-C5-C6 46°; C9-C10-C11-C12 -150°,3.61

## CC(C)(C)[C@H]1CCCC[C@@H]1C1CC1

conformer,shape,energy above the lowest (kcal/mol)
1,C1-C2-C5-C6 45°; C9-C10-C11-C12 134°; C2 on C5 equatorial; C11 on C10 equatorial,0.00
2,C1-C2-C5-C6 159°; C9-C10-C11-C12 81°; C2 on C5 axial; C11 on C10 axial,0.67
3,C1-C2-C5-C6 38°; C9-C10-C11-C12 15°; C2 on C5 equatorial; C11 on C10 equatorial,1.59
4,C1-C2-C5-C6 50°; C9-C10-C11-C12 -174°,3.31

## CC(C)(C)[C@H]1CCCC[C@H]1C=O

conformer,shape,energy above the lowest (kcal/mol)
1,C1-C2-C5-C6 -86°; C9-C10-C11-O12 8°; C2 on C5 axial; C11 on C10 equatorial,0.00
2,C1-C2-C5-C6 -167°; C9-C10-C11-O12 -4°; C2 on C5 axial; C11 on C10 equatorial,0.65
3,C1-C2-C5-C6 49°; C9-C10-C11-O12 -83°,1.63
4,C1-C2-C5-C6 -42°; C9-C10-C11-O12 -165°; C2 on C5 axial; C11 on C10 equatorial,1.89

## CC(C)(C)[C@H]1CCCC[C@@H]1C=O

conformer,shape,energy above the lowest (kcal/mol)
1,C1-C2-C5-C6 164°; C9-C10-C11-O12 105°; C2 on C5 equatorial; C11 on C10 equatorial,0.00
2,C1-C2-C5-C6 -53°; C9-C10-C11-O12 -73°; C2 on C5 equatorial; C11 on C10 equatorial,1.37
3,C1-C2-C5-C6 49°; C9-C10-C11-O12 12°,2.77
4,C1-C2-C5-C6 -54°; C9-C10-C11-O12 -104°,2.82
5,C1-C2-C5-C6 69°; C9-C10-C11-O12 -92°,4.19

## CC(C)(C)[C@H]1CCCC[C@H]1CN

conformer,shape,energy above the lowest (kcal/mol)
1,C1-C2-C5-C6 -45°; C9-C10-C11-N12 -55°; C10-C11-N12-H34 -170°; C2 on C5 equatorial; C11 on C10 axial,0.00
2,C1-C2-C5-C6 -175°; C9-C10-C11-N12 -138°; C10-C11-N12-H34 180°; C2 on C5 equatorial; C11 on C10 axial,0.88
3,C1-C2-C5-C6 66°; C9-C10-C11-N12 -128°; C10-C11-N12-H34 172°; C2 on C5 equatorial; C11 on C10 axial,2.03
4,C1-C2-C5-C6 67°; C9-C10-C11-N12 70°; C10-C11-N12-H34 59°; C2 on C5 equatorial; C11 on C10 axial,3.30
5,C1-C2-C5-C6 151°; C9-C10-C11-N12 -168°; C10-C11-N12-H34 59°; C2 on C5 axial; C11 on C10 equatorial,4.28